Heats of reaction, calculated (isolated molecules, 298.15 K, machine-learned potential, ±0.6 kcal/mol):

reaction: heat of reaction (kcal/mol), Gibbs energy of reaction (kcal/mol)
- Nc1cnc(Br)cn1 + hydrogen chloride (Cl) = Nc1cnc(Cl)cn1 + hydrogen bromide (Br): 0.8, 0.8
- Nc1cnc(Br)cn1 + nitric acid (O[N+](=O)[O-]) = Nc1ncc(Br)nc1[N+](=O)[O-] + water (O): -28.6, -27.4
- Nc1cnc(Br)cn1 + nitric acid (O[N+](=O)[O-]) = Nc1cnc(Br)c([N+](=O)[O-])n1 + water (O): -22.4, -21.4
- Nc1cnc(Br)cn1 + chlorine (ClCl) = Nc1ncc(Br)nc1Cl + hydrogen chloride (Cl): -31.1, -30.6
- Nc1cnc(Br)cn1 + chlorine (ClCl) = Nc1cnc(Br)c(Cl)n1 + hydrogen chloride (Cl): -28.3, -27.8